## Computed conformers (gas phase, atoms numbered as in the SMILES, hydrogens last, from a machine-learned potential, ±0.4 kJ/mol)

### O=C(CBr)/N=C\Br

conformer: shape | relative energy (kJ/mol)
- 1: O1-C2-C3-Br4 -127°; O1-C2-N5-C6 72° | 0.00
- 2: O1-C2-C3-Br4 -115°; O1-C2-N5-C6 -93° | 4.07

### FC(F)(F)OCSSCOc1ccccc1

- 1: F1-C2-O5-C6 64°; C2-O5-C6-S7 -160°; O5-C6-S7-S8 74°; C6-S7-S8-C9 88°; S7-S8-C9-O10 -64° | 0.00
- 2: F1-C2-O5-C6 62°; C2-O5-C6-S7 86°; O5-C6-S7-S8 77°; C6-S7-S8-C9 -94°; S7-S8-C9-O10 72° | 1.38
- 3: F1-C2-O5-C6 64°; C2-O5-C6-S7 93°; O5-C6-S7-S8 77°; C6-S7-S8-C9 89°; S7-S8-C9-O10 -65° | 1.82
- 4: F1-C2-O5-C6 59°; C2-O5-C6-S7 174°; O5-C6-S7-S8 -71°; C6-S7-S8-C9 90°; S7-S8-C9-O10 74° | 4.06
- 5: F1-C2-O5-C6 -177°; C2-O5-C6-S7 -176°; O5-C6-S7-S8 74°; C6-S7-S8-C9 -90°; S7-S8-C9-O10 174° | 5.72

### C[C@H](CP(C)C)OC(=O)CCC#N

- 1: C1-C2-C3-P4 74°; C2-C3-P4-C5 180°; C1-C2-O7-C8 -157°; C2-O7-C8-O9 1°; O7-C8-C10-C11 -178° | 0.00
- 2: C1-C2-C3-P4 76°; C2-C3-P4-C5 80°; C1-C2-O7-C8 -157°; C2-O7-C8-O9 2°; O7-C8-C10-C11 162° | 0.77
- 3: C1-C2-C3-P4 74°; C2-C3-P4-C5 179°; C1-C2-O7-C8 -157°; C2-O7-C8-O9 0°; O7-C8-C10-C11 -157° | 2.25
- 4: C1-C2-C3-P4 70°; C2-C3-P4-C5 79°; C1-C2-O7-C8 -82°; C2-O7-C8-O9 0°; O7-C8-C10-C11 -177° | 2.32
- 5: C1-C2-C3-P4 176°; C2-C3-P4-C5 -177°; C1-C2-O7-C8 -89°; C2-O7-C8-O9 2°; O7-C8-C10-C11 -179° | 2.33

### O=C(O[C@H]1CN[C@]2(OCc3cncnn3)N[C@@H]2C1)c1ccoc1

- 1: O1-C2-O3-C4 0°; C2-O3-C4-C5 80°; N6-C7-O8-C9 64°; C7-O8-C9-C10 -170°; O8-C9-C10-C11 41° | 0.00
- 2: O1-C2-O3-C4 0°; C2-O3-C4-C5 80°; N6-C7-O8-C9 63°; C7-O8-C9-C10 -173°; O8-C9-C10-C11 19° | 0.62
- 3: O1-C2-O3-C4 -1°; C2-O3-C4-C5 80°; N6-C7-O8-C9 -57°; C7-O8-C9-C10 176°; O8-C9-C10-C11 -31° | 4.61
- 4: O1-C2-O3-C4 -3°; C2-O3-C4-C5 159°; N6-C7-O8-C9 -70°; C7-O8-C9-C10 -148°; O8-C9-C10-C11 41° | 8.61
- 5: O1-C2-O3-C4 1°; C2-O3-C4-C5 -61°; N6-C7-O8-C9 50°; C7-O8-C9-C10 65°; O8-C9-C10-C11 55° | 10.96

### O=C(O[C@H]1CN[C@@]2(OCc3cncnn3)N[C@H]2C1)c1ccoc1

- 1: O1-C2-O3-C4 -5°; C2-O3-C4-C5 161°; N6-C7-O8-C9 -63°; C7-O8-C9-C10 172°; O8-C9-C10-C11 -26° | 0.00
- 2: O1-C2-O3-C4 -1°; C2-O3-C4-C5 81°; N6-C7-O8-C9 -62°; C7-O8-C9-C10 -75°; O8-C9-C10-C11 -77° | 3.11
- 3: O1-C2-O3-C4 1°; C2-O3-C4-C5 159°; N6-C7-O8-C9 -70°; C7-O8-C9-C10 171°; O8-C9-C10-C11 -32° | 3.13
- 4: O1-C2-O3-C4 -2°; C2-O3-C4-C5 161°; N6-C7-O8-C9 53°; C7-O8-C9-C10 -90°; O8-C9-C10-C11 -16° | 4.05
- 5: O1-C2-O3-C4 0°; C2-O3-C4-C5 158°; N6-C7-O8-C9 -65°; C7-O8-C9-C10 86°; O8-C9-C10-C11 -109° | 6.58

### CC(C)[C@H]1N[C@H](Br)C[C@@]2(NN)O[C@H](Cl)CCC[C@@H]12

- 1: C1-C2-C4-N5 71°; C8-C9-N10-N11 172°; C9-N10-N11-H32 -32°; C2 on C4 equatorial; Br7 on C6 axial; N10 on C9 axial; O12 on C9 equatorial; C17 on C18 axial | 0.00
- 2: C1-C2-C4-N5 -169°; C8-C9-N10-N11 53°; C9-N10-N11-H32 -49°; C2 on C4 equatorial; Br7 on C6 axial; N10 on C9 axial; O12 on C9 equatorial; C17 on C18 axial | 1.98
- 3: C1-C2-C4-N5 -175°; C8-C9-N10-N11 -173°; C9-N10-N11-H32 84°; C2 on C4 equatorial; Br7 on C6 axial; N10 on C9 axial; O12 on C9 equatorial; C17 on C18 axial | 13.05
- 4: C1-C2-C4-N5 104°; C8-C9-N10-N11 48°; C9-N10-N11-H32 139°; C2 on C4 equatorial; Br7 on C6 axial; N10 on C9 axial; O12 on C9 equatorial; C17 on C18 axial | 14.21
- 5: C1-C2-C4-N5 -174°; C8-C9-N10-N11 172°; C9-N10-N11-H32 162° | 26.46